Vibrations, computed (isolated molecules, harmonic):

Nc1cc(=O)c2ccccc2o1, C9H7NO2

Harmonic vibrations (cm^-1): 97, 148, 164, 268, 281, 323, 352, 436, 439, 489, 509, 533, 548, 601, 676, 681, 693, 766, 769, 782, 829, 871, 885, 980, 998, 1008, 1048, 1098, 1123, 1146, 1169, 1246, 1273, 1288, 1344, 1352, 1459, 1502, 1513, 1620, 1640, 1662, 1695, 1715, 3191, 3203, 3212, 3217, 3217, 3592, 3711
Zero-point energy: 379.0 kJ/mol
Entropy at 298.15 K (vibrations below 60 cm^-1 counted as 60): 390.5 J/(mol K)
Rotational constants (GHz): 1.641, 0.877, 0.572

O=c1cc(Br)oc2ccccc12, C9H5BrO2

Harmonic vibrations (cm^-1): 77, 137, 157, 169, 269, 272, 299, 433, 482, 516, 527, 571, 583, 610, 681, 741, 770, 787, 847, 863, 888, 918, 984, 1010, 1040, 1083, 1103, 1145, 1169, 1235, 1269, 1306, 1353, 1385, 1500, 1512, 1615, 1647, 1663, 1722, 3194, 3204, 3213, 3219, 3241
Zero-point energy: 307.5 kJ/mol
Entropy at 298.15 K (vibrations below 60 cm^-1 counted as 60): 405.4 J/(mol K)
Rotational constants (GHz): 1.509, 0.403, 0.318

O=c1cc(C(F)F)oc2ccccc12, C10H6F2O2

Harmonic vibrations (cm^-1): 42, 73, 129, 154, 163, 245, 281, 306, 363, 436, 488, 502, 531, 548, 559, 610, 643, 687, 740, 772, 790, 810, 865, 885, 893, 985, 987, 1010, 1045, 1103, 1110, 1138, 1156, 1170, 1208, 1249, 1272, 1312, 1354, 1377, 1387, 1461, 1504, 1514, 1626, 1662, 1696, 1731, 3101, 3194, 3205, 3214, 3219, 3241
Zero-point energy: 369.3 kJ/mol
Entropy at 298.15 K (vibrations below 60 cm^-1 counted as 60): 430.9 J/(mol K)
Rotational constants (GHz): 1.359, 0.474, 0.361

O=c1cc(C2CCC2)oc2ccccc12, C13H12O2

Harmonic vibrations (cm^-1): 42, 70, 90, 129, 164, 204, 230, 291, 306, 319, 438, 446, 512, 529, 536, 604, 612, 664, 692, 706, 750, 773, 789, 794, 833, 868, 886, 888, 917, 942, 955, 974, 983, 1008, 1024, 1044, 1049, 1104, 1136, 1143, 1169, 1190, 1210, 1248, 1256, 1257, 1262, 1267, 1280, 1285, 1325, 1356, 1378, 1415, 1484, 1493, 1503, 1512, 1518, 1623, 1660, 1676, 1721, 3072, 3074, 3077, 3092, 3126, 3136, 3146, 3190, 3201, 3210, 3216, 3218
Zero-point energy: 575.9 kJ/mol
Entropy at 298.15 K (vibrations below 60 cm^-1 counted as 60): 452.2 J/(mol K)
Rotational constants (GHz): 1.195, 0.404, 0.317

O=c1cc([C@@H]2CO2)oc2ccccc12, C11H8O3

Harmonic vibrations (cm^-1): 49, 86, 128, 156, 160, 242, 280, 316, 365, 439, 476, 506, 536, 550, 594, 658, 680, 692, 753, 773, 792, 845, 882, 888, 890, 906, 967, 984, 1009, 1024, 1047, 1096, 1106, 1138, 1161, 1169, 1171, 1199, 1250, 1267, 1272, 1306, 1354, 1383, 1462, 1502, 1513, 1527, 1624, 1661, 1686, 1725, 3119, 3154, 3192, 3203, 3212, 3217, 3222, 3229
Zero-point energy: 435.4 kJ/mol
Entropy at 298.15 K (vibrations below 60 cm^-1 counted as 60): 428.8 J/(mol K)
Rotational constants (GHz): 1.503, 0.477, 0.371